**Computed isomers of C10H10N2O3 (isolated molecules, 298.15 K, from a machine-learned potential, ±0.7 kcal/mol)**

isomer: ΔH relative to the lowest isomer listed (kcal/mol)
CC(=O)Oc1nc2ccc(CO)cc2[nH]1: 16.4
COC(=O)c1nc2ccc(CO)cc2[nH]1: 19.7
NC(=O)CC(=O)c1ccccc1C(N)=O: 0.0
CN(C)c1ccc2cc([N+](=O)[O-])oc2c1: 110.5
C=Cc1cnc(C(=O)OC)c(C(C)=O)n1: 47.0
CC(=O)Oc1ccc2nc(CO)[nH]c2c1: 16.6
CCOc1nc2cccc(O)c2nc1O: 17.2
CC(=O)c1c(C=O)ccc(N)c1/C=N/O: 62.8
CC(=O)Nc1cc(C=O)ccc1C(N)=O: 1.7
CC(=O)c1cc(C(N)=O)cc(C(C)=O)n1: 12.6
COC(=O)c1nc2ccc(OC)cc2[nH]1: 26.0
CN(C)c1cc2ccc([N+](=O)[O-])cc2o1: 99.0